Computed proton affinities of NC(=O)CC(=O)OC[N+](=O)[O-] (gas phase, 298.15 K, machine-learned potential, ±2 kJ/mol):

ion formed: atom | proton affinity (kJ/mol)
- NC(=[OH+])CC(=O)OC[N+](=O)[O-]: O | 869.5